Computed forces (±0.009 eV/Å), one bond to hydrogen stretched or pressed. Atoms in the order of the SMILES, hydrogens last

| molecule | bond | relaxed length (Å) | length (Å) | force on H, away from its neighbour (eV/Å) | energy above the relaxed shape (eV) |
| --- | --- | --- | --- | --- | --- |
| C[C@H](CC(C)(C)C)OC(=O)CC(N)=O | C7–H28 | 1.090 | 1.417 | -4.442 | 0.985 |